Bond dissociation enthalpies, computed (isolated molecules, 298.15 K, some bonds left out, ±0.5 kcal/mol)

C=CCC(O)CC(N)=O:

{"bond": "N-H", "radicals_formed": "C=CCC(O)CC([NH])=O + hydrogen atom, [H]", "bond_dissociation_enthalpy_kcal_per_mol": 113.6}
{"bond": "C-H", "radicals_formed": "[CH]=CCC(O)CC(N)=O + hydrogen atom, [H]", "bond_dissociation_enthalpy_kcal_per_mol": 111.2}
{"bond": "O-H", "radicals_formed": "C=CCC([O])CC(N)=O + hydrogen atom, [H]", "bond_dissociation_enthalpy_kcal_per_mol": 108.8}
{"bond": "C-H", "radicals_formed": "C=[C]CC(O)CC(N)=O + hydrogen atom, [H]", "bond_dissociation_enthalpy_kcal_per_mol": 107.7}
{"bond": "C-C", "radicals_formed": "vinyl radical, [CH]=C + [CH2]C(O)CC(N)=O", "bond_dissociation_enthalpy_kcal_per_mol": 101.9}
{"bond": "C-N", "radicals_formed": "C=CCC(O)C[C]=O + amino radical, [NH2]", "bond_dissociation_enthalpy_kcal_per_mol": 100.6}
{"bond": "C-O", "radicals_formed": "C=CC[CH]CC(N)=O + hydroxyl radical, [OH]", "bond_dissociation_enthalpy_kcal_per_mol": 99.3}
{"bond": "C-H", "radicals_formed": "C=CCC(O)[CH]C(N)=O + hydrogen atom, [H]", "bond_dissociation_enthalpy_kcal_per_mol": 96.5}
{"bond": "C-H", "radicals_formed": "C=CC[C](O)CC(N)=O + hydrogen atom, [H]", "bond_dissociation_enthalpy_kcal_per_mol": 93.1}
{"bond": "C-C", "radicals_formed": "[CH2]C(O)CC=C + N[C]=O", "bond_dissociation_enthalpy_kcal_per_mol": 90.5}
{"bond": "C-H", "radicals_formed": "C=C[CH]C(O)CC(N)=O + hydrogen atom, [H]", "bond_dissociation_enthalpy_kcal_per_mol": 88.5}
{"bond": "C-C", "radicals_formed": "C=CC[CH]O + [CH2]C(N)=O", "bond_dissociation_enthalpy_kcal_per_mol": 85.8}
{"bond": "C-C", "radicals_formed": "allyl radical, [CH2]C=C + NC(=O)C[CH]O", "bond_dissociation_enthalpy_kcal_per_mol": 71.8}

COOC[SiH3]:

{"bond": "Si-H", "radicals_formed": "COOC[SiH2] + hydrogen atom, [H]", "bond_dissociation_enthalpy_kcal_per_mol": 92.4}
{"bond": "C-O", "radicals_formed": "methyl radical, [CH3] + [O]OC[SiH3]", "bond_dissociation_enthalpy_kcal_per_mol": 66.7}
{"bond": "C-O", "radicals_formed": "CO[O] + [CH2][SiH3]", "bond_dissociation_enthalpy_kcal_per_mol": 62.5}
{"bond": "O-O", "radicals_formed": "methoxy radical, C[O] + [O]C[SiH3]", "bond_dissociation_enthalpy_kcal_per_mol": 31.8}

C=CN(C)CCCO:

{"bond": "C-H", "radicals_formed": "[CH]=CN(C)CCCO + hydrogen atom, [H]", "bond_dissociation_enthalpy_kcal_per_mol": 113.2}
{"bond": "C-H", "radicals_formed": "C=[C]N(C)CCCO + hydrogen atom, [H]", "bond_dissociation_enthalpy_kcal_per_mol": 107.9}
{"bond": "O-H", "radicals_formed": "C=CN(C)CCC[O] + hydrogen atom, [H]", "bond_dissociation_enthalpy_kcal_per_mol": 106.4}
{"bond": "C-H", "radicals_formed": "C=CN(C)C[CH]CO + hydrogen atom, [H]", "bond_dissociation_enthalpy_kcal_per_mol": 100.3}
{"bond": "C-O", "radicals_formed": "[CH2]CCN(C)C=C + hydroxyl radical, [OH]", "bond_dissociation_enthalpy_kcal_per_mol": 95.6}
{"bond": "C-N", "radicals_formed": "vinyl radical, [CH]=C + C[N]CCCO", "bond_dissociation_enthalpy_kcal_per_mol": 94.5}
{"bond": "C-H", "radicals_formed": "C=CN(C)CC[CH]O + hydrogen atom, [H]", "bond_dissociation_enthalpy_kcal_per_mol": 93.6}
{"bond": "C-H", "radicals_formed": "C=CN(C)[CH]CCO + hydrogen atom, [H]", "bond_dissociation_enthalpy_kcal_per_mol": 92.1}
{"bond": "C-H", "radicals_formed": "[CH2]N(C=C)CCCO + hydrogen atom, [H]", "bond_dissociation_enthalpy_kcal_per_mol": 91.0}
{"bond": "C-C", "radicals_formed": "[CH2]CN(C)C=C + [CH2]O", "bond_dissociation_enthalpy_kcal_per_mol": 88.2}
{"bond": "C-C", "radicals_formed": "[CH2]N(C)C=C + [CH2]CO", "bond_dissociation_enthalpy_kcal_per_mol": 81.5}
{"bond": "C-N", "radicals_formed": "C=C[N]C + [CH2]CCO", "bond_dissociation_enthalpy_kcal_per_mol": 71.6}
{"bond": "C-N", "radicals_formed": "C=C[N]CCCO + methyl radical, [CH3]", "bond_dissociation_enthalpy_kcal_per_mol": 69.0}